Tautomers (computed, isolated molecules, 298.15 K, ±0.4 kcal/mol)

| tautomer A | tautomer B | ΔH (A to B) (kcal/mol) | ΔG (A to B) (kcal/mol) | B at equilibrium (%) |
| --- | --- | --- | --- | --- |
| CNC(=O)CN=[N+]=[N-] | CNC(O)=CN=[N+]=[N-] | 20.9 | 21.8 | <1 |